# Bond lengths and angles of OC/C=N/CCO, calculated (gas phase, atoms numbered as in the SMILES, hydrogens last)

bond: length (Å)
O1-C2: 1.401
C2-C3: 1.497
C3=N4: 1.266
N4-C5: 1.451
C5-C6: 1.518
C6-O7: 1.415
O1-H8: 0.967
C2-H9: 1.094
C2-H10: 1.096
C3-H11: 1.094
C5-H12: 1.095
C5-H13: 1.091
C6-H14: 1.093
C6-H15: 1.088
O7-H16: 0.960

angle: value (degrees)
O1-C2-C3: 112.1
C2-C3-N4: 119.6
C3-N4-C5: 118.3
N4-C5-C6: 109.2
C5-C6-O7: 111.8